Calculated bond lengths and angles (isolated molecules, atoms numbered as in the SMILES, hydrogens last)

N#C/C=C\C(=O)OCCN:

| bond | length (Å) |
| --- | --- |
| N1#C2 | 1.158 |
| C2-C3 | 1.430 |
| C3=C4 | 1.339 |
| C4-C5 | 1.484 |
| C5=O6 | 1.206 |
| C5-O7 | 1.331 |
| O7-C8 | 1.442 |
| C8-C9 | 1.513 |
| C9-N10 | 1.451 |
| C3-H11 | 1.081 |
| C4-H12 | 1.080 |
| C8-H13 | 1.090 |
| C8-H14 | 1.090 |
| C9-H15 | 1.090 |
| C9-H16 | 1.091 |
| N10-H17 | 1.012 |
| N10-H18 | 1.011 |

| angle | value (degrees) |
| --- | --- |
| N1-C2-C3 | 175.9 |
| C2-C3-C4 | 125.6 |
| C3-C4-C5 | 126.8 |
| C4-C5-O6 | 122.1 |
| C4-C5-O7 | 112.9 |
| O6-C5-O7 | 125.1 |
| C5-O7-C8 | 115.7 |
| O7-C8-C9 | 107.1 |
| C8-C9-N10 | 116.2 |

CO[C@@H]1CN[C@@H](OC[C@@H]2c3scnc3C[C@H]2C(F)F)C1:

| bond | length (Å) |
| --- | --- |
| C1-O2 | 1.410 |
| O2-C3 | 1.421 |
| C3-C4 | 1.529 |
| C4-N5 | 1.465 |
| N5-C6 | 1.456 |
| C6-O7 | 1.415 |
| O7-C8 | 1.412 |
| C8-C9 | 1.518 |
| C9-C10 | 1.494 |
| C10:S11 | 1.707 |
| S11:C12 | 1.733 |
| C12:N13 | 1.304 |
| N13:C14 | 1.368 |
| C14-C15 | 1.495 |
| C15-C16 | 1.554 |
| C16-C17 | 1.507 |
| C17-F18 | 1.361 |
| C17-F19 | 1.360 |
| C6-C20 | 1.538 |
| C20-C3 | 1.526 |
| C16-C9 | 1.560 |
| C14:C10 | 1.358 |
| C1-H21 | 1.086 |
| C1-H22 | 1.093 |
| C1-H23 | 1.094 |
| C3-H24 | 1.095 |
| C4-H25 | 1.091 |
| C4-H26 | 1.087 |
| N5-H27 | 1.012 |
| C6-H28 | 1.093 |
| C8-H29 | 1.093 |
| C8-H30 | 1.097 |
| C9-H31 | 1.091 |
| C12-H32 | 1.079 |
| C15-H33 | 1.090 |
| C15-H34 | 1.090 |
| C16-H35 | 1.091 |
| C17-H36 | 1.091 |
| C20-H37 | 1.088 |
| C20-H38 | 1.087 |

| angle | value (degrees) |
| --- | --- |
| C1-O2-C3 | 112.8 |
| O2-C3-C4 | 111.3 |
| O2-C3-C20 | 107.4 |
| C4-C3-C20 | 102.5 |
| C3-C4-N5 | 104.9 |
| C4-N5-C6 | 105.0 |
| N5-C6-O7 | 110.5 |
| N5-C6-C20 | 107.4 |
| O7-C6-C20 | 106.5 |
| C6-O7-C8 | 113.5 |
| O7-C8-C9 | 107.0 |
| C8-C9-C10 | 112.3 |
| C8-C9-C16 | 111.9 |
| C10-C9-C16 | 101.5 |

CO[C@@H]1CN[C@@H](OC[C@H]2c3scnc3C[C@@H]2C(F)F)C1:

| bond | length (Å) |
| --- | --- |
| C1-O2 | 1.410 |
| O2-C3 | 1.420 |
| C3-C4 | 1.529 |
| C4-N5 | 1.465 |
| N5-C6 | 1.459 |
| C6-O7 | 1.414 |
| O7-C8 | 1.418 |
| C8-C9 | 1.521 |
| C9-C10 | 1.495 |
| C10:S11 | 1.707 |
| S11:C12 | 1.734 |
| C12:N13 | 1.304 |
| N13:C14 | 1.368 |
| C14-C15 | 1.497 |
| C15-C16 | 1.551 |
| C16-C17 | 1.501 |
| C17-F18 | 1.363 |
| C17-F19 | 1.361 |
| C6-C20 | 1.539 |
| C20-C3 | 1.525 |
| C16-C9 | 1.557 |
| C14:C10 | 1.358 |
| C1-H21 | 1.086 |
| C1-H22 | 1.094 |
| C1-H23 | 1.093 |
| C3-H24 | 1.095 |
| C4-H25 | 1.087 |
| C4-H26 | 1.092 |
| N5-H27 | 1.012 |
| C6-H28 | 1.093 |
| C8-H29 | 1.092 |
| C8-H30 | 1.092 |
| C9-H31 | 1.093 |
| C12-H32 | 1.079 |
| C15-H33 | 1.088 |
| C15-H34 | 1.094 |
| C16-H35 | 1.093 |
| C17-H36 | 1.091 |
| C20-H37 | 1.088 |
| C20-H38 | 1.087 |

| angle | value (degrees) |
| --- | --- |
| C1-O2-C3 | 112.9 |
| O2-C3-C4 | 111.3 |
| O2-C3-C20 | 107.4 |
| C4-C3-C20 | 102.3 |
| C3-C4-N5 | 104.8 |
| C4-N5-C6 | 105.2 |
| N5-C6-O7 | 111.4 |
| N5-C6-C20 | 107.3 |
| O7-C6-C20 | 106.5 |
| C6-O7-C8 | 114.4 |
| O7-C8-C9 | 110.8 |
| C8-C9-C10 | 113.7 |
| C8-C9-C16 | 113.1 |
| C10-C9-C16 | 100.7 |

CO[C@@H]1CN[C@@H](OC[C@H]2c3scnc3C[C@H]2C(F)F)C1:

| bond | length (Å) |
| --- | --- |
| C1-O2 | 1.410 |
| O2-C3 | 1.419 |
| C3-C4 | 1.528 |
| C4-N5 | 1.467 |
| N5-C6 | 1.462 |
| C6-O7 | 1.413 |
| O7-C8 | 1.411 |
| C8-C9 | 1.523 |
| C9-C10 | 1.499 |
| C10:S11 | 1.708 |
| S11:C12 | 1.734 |
| C12:N13 | 1.303 |
| N13:C14 | 1.368 |
| C14-C15 | 1.496 |
| C15-C16 | 1.548 |
| C16-C17 | 1.506 |
| C17-F18 | 1.360 |
| C17-F19 | 1.368 |
| C6-C20 | 1.536 |
| C20-C3 | 1.520 |
| C16-C9 | 1.562 |
| C14:C10 | 1.360 |
| C1-H21 | 1.094 |
| C1-H22 | 1.086 |
| C1-H23 | 1.093 |
| C3-H24 | 1.095 |
| C4-H25 | 1.088 |
| C4-H26 | 1.092 |
| N5-H27 | 1.011 |
| C6-H28 | 1.093 |
| C8-H29 | 1.096 |
| C8-H30 | 1.095 |
| C9-H31 | 1.090 |
| C12-H32 | 1.079 |
| C15-H33 | 1.087 |
| C15-H34 | 1.093 |
| C16-H35 | 1.091 |
| C17-H36 | 1.089 |
| C20-H37 | 1.089 |
| C20-H38 | 1.087 |

| angle | value (degrees) |
| --- | --- |
| C1-O2-C3 | 112.9 |
| O2-C3-C4 | 111.7 |
| O2-C3-C20 | 107.5 |
| C4-C3-C20 | 101.6 |
| C3-C4-N5 | 104.8 |
| C4-N5-C6 | 106.2 |
| N5-C6-O7 | 110.9 |
| N5-C6-C20 | 107.3 |
| O7-C6-C20 | 106.9 |
| C6-O7-C8 | 113.3 |
| O7-C8-C9 | 108.4 |
| C8-C9-C10 | 109.9 |
| C8-C9-C16 | 114.7 |
| C10-C9-C16 | 99.4 |

C[C@@H]1c2nc[nH]c2CC[C@]1(C=O)OC(F)(F)F:

| bond | length (Å) |
| --- | --- |
| C1-C2 | 1.525 |
| C2-C3 | 1.494 |
| C3:N4 | 1.378 |
| N4:C5 | 1.311 |
| C5:N6 | 1.363 |
| N6:C7 | 1.375 |
| C7-C8 | 1.484 |
| C8-C9 | 1.534 |
| C9-C10 | 1.529 |
| C10-C11 | 1.526 |
| C11=O12 | 1.203 |
| C10-O13 | 1.451 |
| O13-C14 | 1.337 |
| C14-F15 | 1.322 |
| C14-F16 | 1.339 |
| C14-F17 | 1.341 |
| C10-C2 | 1.547 |
| C7:C3 | 1.362 |
| C1-H18 | 1.087 |
| C1-H19 | 1.087 |
| C1-H20 | 1.090 |
| C2-H21 | 1.095 |
| C5-H22 | 1.076 |
| N6-H23 | 1.003 |
| C8-H24 | 1.090 |
| C8-H25 | 1.092 |
| C9-H26 | 1.089 |
| C9-H27 | 1.090 |
| C11-H28 | 1.102 |

| angle | value (degrees) |
| --- | --- |
| C1-C2-C3 | 112.1 |
| C1-C2-C10 | 113.8 |
| C3-C2-C10 | 108.7 |
| C2-C3-N4 | 124.7 |
| C2-C3-C7 | 124.2 |
| N4-C3-C7 | 111.0 |
| C3-N4-C5 | 104.7 |
| N4-C5-N6 | 112.0 |
| C5-N6-C7 | 107.0 |
| N6-C7-C8 | 128.3 |
| N6-C7-C3 | 105.2 |
| C8-C7-C3 | 126.5 |
| C7-C8-C9 | 108.5 |
| C8-C9-C10 | 114.4 |

C#CCc1ncccc1C(C)C:

| bond | length (Å) |
| --- | --- |
| C1#C2 | 1.205 |
| C2-C3 | 1.463 |
| C3-C4 | 1.515 |
| C4:N5 | 1.337 |
| N5:C6 | 1.333 |
| C6:C7 | 1.387 |
| C7:C8 | 1.386 |
| C8:C9 | 1.393 |
| C9-C10 | 1.512 |
| C10-C11 | 1.528 |
| C10-C12 | 1.528 |
| C9:C4 | 1.402 |
| C1-H13 | 1.061 |
| C3-H14 | 1.088 |
| C3-H15 | 1.092 |
| C6-H16 | 1.082 |
| C7-H17 | 1.080 |
| C8-H18 | 1.082 |
| C10-H19 | 1.089 |
| C11-H20 | 1.091 |
| C11-H21 | 1.090 |
| C11-H22 | 1.090 |
| C12-H23 | 1.090 |
| C12-H24 | 1.091 |
| C12-H25 | 1.089 |

| angle | value (degrees) |
| --- | --- |
| C1-C2-C3 | 178.9 |
| C2-C3-C4 | 112.7 |
| C3-C4-N5 | 114.5 |
| C3-C4-C9 | 122.0 |
| N5-C4-C9 | 123.4 |
| C4-N5-C6 | 118.3 |
| N5-C6-C7 | 123.1 |
| C6-C7-C8 | 118.2 |
| C7-C8-C9 | 120.2 |
| C8-C9-C10 | 120.2 |
| C8-C9-C4 | 116.9 |
| C10-C9-C4 | 122.9 |
| C9-C10-C11 | 111.1 |
| C9-C10-C12 | 110.9 |